## Conformers, computed (isolated molecules, atoms numbered as in the SMILES, hydrogens last, from a machine-learned potential, ±0.1 kcal/mol)

### CC(=O)c1ccc2cccc(C(F)(F)F)c2c1

conformer: shape | relative energy (kcal/mol)
1: C1-C2-C4-C5 -180°; C10-C11-C12-F13 120° | 0.00
2: C1-C2-C4-C5 0°; C10-C11-C12-F13 0° | 1.42

### C[Si@@](CN)(COC(F)(F)F)c1ccccc1

1: C1-Si2-C3-N4 179°; Si2-C3-N4-H22 61°; C1-Si2-C5-O6 54°; Si2-C5-O6-C7 176°; C5-O6-C7-F8 178° | 0.00
2: C1-Si2-C3-N4 -55°; Si2-C3-N4-H22 179°; C1-Si2-C5-O6 -56°; Si2-C5-O6-C7 -180°; C5-O6-C7-F8 -60° | 0.58
3: C1-Si2-C3-N4 -70°; Si2-C3-N4-H22 -66°; C1-Si2-C5-O6 59°; Si2-C5-O6-C7 175°; C5-O6-C7-F8 179° | 0.64
4: C1-Si2-C3-N4 56°; Si2-C3-N4-H22 175°; C1-Si2-C5-O6 57°; Si2-C5-O6-C7 -179°; C5-O6-C7-F8 -60° | 0.67
5: C1-Si2-C3-N4 160°; Si2-C3-N4-H22 -72°; C1-Si2-C5-O6 -41°; Si2-C5-O6-C7 -74°; C5-O6-C7-F8 67° | 1.26

### O=C([SiH3])CC(=O)C(F)(F)F

1: O1-C2-C4-C5 133°; C2-C4-C5-O6 18°; C4-C5-C7-F8 -171° | 0.00
2: O1-C2-C4-C5 -131°; C2-C4-C5-O6 -14°; C4-C5-C7-F8 55° | 0.00

15
O=C([SiH3])CC(=O)C(F)(F)F conformer 1, 0.00 kcal/mol
O -2.00 -1.72 0.18
C -1.35 -0.70 0.33
Si -2.27 0.99 0.42
C 0.17 -0.81 0.45
C 0.88 0.18 -0.43
O 0.37 1.16 -0.91
C 2.36 -0.12 -0.72
F 2.96 0.88 -1.34
F 3.01 -0.37 0.43
F 2.45 -1.22 -1.48
H -3.51 0.71 1.16
H -2.57 1.43 -0.95
H -1.45 1.98 1.14
H 0.46 -0.58 1.48
H 0.49 -1.83 0.24

15
O=C([SiH3])CC(=O)C(F)(F)F conformer 2, 0.00 kcal/mol
O -1.39 -0.25 2.24
C -0.55 0.14 1.46
Si 1.19 0.61 2.12
C -0.91 0.24 -0.02
C 0.13 -0.42 -0.90
O 1.22 -0.75 -0.53
C -0.30 -0.67 -2.36
F -0.70 0.48 -2.91
F 0.68 -1.17 -3.08
F -1.33 -1.52 -2.39
H 1.97 -0.61 2.34
H 0.95 1.32 3.39
H 1.87 1.51 1.16
H -1.89 -0.19 -0.20
H -0.95 1.29 -0.31

### CC#CC[C@@H](Cl)Oc1ccccc1

1: C3-C4-C5-Cl6 172°; C4-C5-O7-C8 161°; C5-O7-C8-C9 -169° | 0.00
2: C3-C4-C5-Cl6 65°; C4-C5-O7-C8 164°; C5-O7-C8-C9 -174° | 0.31
3: C3-C4-C5-Cl6 172°; C4-C5-O7-C8 161°; C5-O7-C8-C9 111° | 0.98
4: C3-C4-C5-Cl6 172°; C4-C5-O7-C8 160°; C5-O7-C8-C9 -72° | 0.99
5: C3-C4-C5-Cl6 -62°; C4-C5-O7-C8 162°; C5-O7-C8-C9 9° | 1.38

### C#CC[C@@H](O)[C@@H](O)c1ccc(N)cc1

1: C2-C3-C4-O5 176°; C3-C4-O5-H19 173°; C3-C4-C6-O7 -175°; C4-C6-O7-H21 168°; C4-C6-C8-C9 -76°; hydrogen bond O5-H···O7 2.20 Å | 0.00
2: C2-C3-C4-O5 175°; C3-C4-O5-H19 65°; C3-C4-C6-O7 177°; C4-C6-O7-H21 36°; C4-C6-C8-C9 88°; hydrogen bond O7-H···O5 2.23 Å | 0.67
3: C2-C3-C4-O5 57°; C3-C4-O5-H19 -53°; C3-C4-C6-O7 53°; C4-C6-O7-H21 167°; C4-C6-C8-C9 102° | 1.26
4: C2-C3-C4-O5 -65°; C3-C4-O5-H19 176°; C3-C4-C6-O7 62°; C4-C6-O7-H21 179°; C4-C6-C8-C9 -75° | 1.47
5: C2-C3-C4-O5 68°; C3-C4-O5-H19 -178°; C3-C4-C6-O7 61°; C4-C6-O7-H21 171°; C4-C6-C8-C9 105° | 1.94

### C#CC[C@@H](O)[C@H](O)c1ccc(N)cc1

1: C2-C3-C4-O5 56°; C3-C4-O5-H19 -56°; C3-C4-C6-O7 -177°; C4-C6-O7-H21 45°; C4-C6-C8-C9 74°; hydrogen bond O7-H···O5 2.16 Å | 0.00
2: C2-C3-C4-O5 -67°; C3-C4-O5-H19 168°; C3-C4-C6-O7 -177°; C4-C6-O7-H21 178°; C4-C6-C8-C9 -103°; hydrogen bond O5-H···O7 2.16 Å | 0.37
3: C2-C3-C4-O5 171°; C3-C4-O5-H19 81°; C3-C4-C6-O7 -74°; C4-C6-O7-H21 -160°; C4-C6-C8-C9 50°; hydrogen bond O5-H···O7 2.08 Å | 1.60
4: C2-C3-C4-O5 65°; C3-C4-O5-H19 171°; C3-C4-C6-O7 -175°; C4-C6-O7-H21 -178°; C4-C6-C8-C9 -110°; hydrogen bond O5-H···O7 2.17 Å | 1.61